**Conformers, computed (gas phase, atoms numbered as in the SMILES, hydrogens last, machine-learned potential, ±0.1 kcal/mol)**

CC(=O)N/C(=C\c1ccc([N+](=O)[O-])cc1)C1CC1:

| conformer | shape | ΔE (kcal/mol) |
| --- | --- | --- |
| 1 | C1-C2-N4-C5 -177°; C2-N4-C5-C6 -170°; C5-C6-C7-C8 -142°; C9-C10-N11-O12 179°; N4-C5-C16-C17 -96° | 0.00 |
| 2 | C1-C2-N4-C5 168°; C2-N4-C5-C6 50°; C5-C6-C7-C8 30°; C9-C10-N11-O12 179°; N4-C5-C16-C17 -79° | 0.51 |
| 3 | C1-C2-N4-C5 3°; C2-N4-C5-C6 51°; C5-C6-C7-C8 33°; C9-C10-N11-O12 1°; N4-C5-C16-C17 -83° | 0.71 |
| 4 | C1-C2-N4-C5 0°; C2-N4-C5-C6 -150°; C5-C6-C7-C8 -148°; C9-C10-N11-O12 1°; N4-C5-C16-C17 131° | 2.18 |

COC(=O)CNC(=O)NCC(=O)OC:

| conformer | shape | ΔE (kcal/mol) |
| --- | --- | --- |
| 1 | C1-O2-C3-O4 -1°; O2-C3-C5-N6 174°; C3-C5-N6-C7 156°; C5-N6-C7-O8 11°; N6-C7-N9-C10 -169° | 0.00 |
| 2 | C1-O2-C3-O4 0°; O2-C3-C5-N6 -175°; C3-C5-N6-C7 -165°; C5-N6-C7-O8 -7°; N6-C7-N9-C10 165° | 0.23 |
| 3 | C1-O2-C3-O4 0°; O2-C3-C5-N6 -168°; C3-C5-N6-C7 77°; C5-N6-C7-O8 13°; N6-C7-N9-C10 -168° | 0.64 |
| 4 | C1-O2-C3-O4 3°; O2-C3-C5-N6 15°; C3-C5-N6-C7 68°; C5-N6-C7-O8 11°; N6-C7-N9-C10 -166° | 1.82 |
| 5 | C1-O2-C3-O4 0°; O2-C3-C5-N6 15°; C3-C5-N6-C7 -174°; C5-N6-C7-O8 -8°; N6-C7-N9-C10 166° | 2.79 |

C=CC/C=C/F:

| conformer | shape | ΔE (kcal/mol) |
| --- | --- | --- |
| 1 | C1-C2-C3-C4 116°; C2-C3-C4-C5 118° | 0.00 |
| 2 | C1-C2-C3-C4 -8°; C2-C3-C4-C5 116° | 0.02 |
| 3 | C1-C2-C3-C4 -122°; C2-C3-C4-C5 119° | 0.52 |

C=CC/C=C\F:

| conformer | shape | ΔE (kcal/mol) |
| --- | --- | --- |
| 1 | C1-C2-C3-C4 116°; C2-C3-C4-C5 118° | 0.00 |
| 2 | C1-C2-C3-C4 -9°; C2-C3-C4-C5 118° | 0.10 |
| 3 | C1-C2-C3-C4 121°; C2-C3-C4-C5 -121° | 0.49 |
| 4 | C1-C2-C3-C4 -122°; C2-C3-C4-C5 0° | 2.29 |

C#Cc1nnc(C(F)(F)C(=O)[C@@H]2C[C@H]3CCNC[C@@H]32)s1:

| conformer | shape | ΔE (kcal/mol) |
| --- | --- | --- |
| 1 | N5-C6-C7-F8 -14°; C6-C7-C10-O11 52°; C7-C10-C12-C13 -180°; C13 on C14 equatorial; C12 on C19 equatorial | 0.00 |
| 2 | N5-C6-C7-F8 -62°; C6-C7-C10-O11 37°; C7-C10-C12-C13 -177°; C13 on C14 equatorial; C12 on C19 equatorial | 0.30 |
| 3 | N5-C6-C7-F8 169°; C6-C7-C10-O11 -87°; C7-C10-C12-C13 -173° | 4.26 |
| 4 | N5-C6-C7-F8 -166°; C6-C7-C10-O11 34°; C7-C10-C12-C13 -174° | 4.30 |
| 5 | N5-C6-C7-F8 -116°; C6-C7-C10-O11 107°; C7-C10-C12-C13 -132° | 4.53 |

C#Cc1nnc(C(F)(F)C(=O)[C@@H]2C[C@H]3CCNC[C@H]32)s1:

| conformer | shape | ΔE (kcal/mol) |
| --- | --- | --- |
| 1 | N5-C6-C7-F8 171°; C6-C7-C10-O11 87°; C7-C10-C12-C13 -80° | 0.00 |
| 2 | N5-C6-C7-F8 -173°; C6-C7-C10-O11 108°; C7-C10-C12-C13 -131°; C13 on C14 axial; C12 on C19 axial | 0.15 |
| 3 | N5-C6-C7-F8 164°; C6-C7-C10-O11 68°; C7-C10-C12-C13 -178° | 0.32 |
| 4 | N5-C6-C7-F8 62°; C6-C7-C10-O11 -87°; C7-C10-C12-C13 -176° | 0.64 |
| 5 | N5-C6-C7-F8 78°; C6-C7-C10-O11 -65°; C7-C10-C12-C13 -70° | 1.09 |